Vibrations of COc1ccc(C[C@H](F)c2ccc(Cl)cc2)cc1, C15H14ClFO, calculated (gas phase, harmonic)

Vibrational wavenumbers, cm⁻¹: 19, 30, 38, 65, 80, 100, 148, 170, 207, 242, 266, 269, 311, 339, 368, 374, 413, 422, 430, 461, 512, 529, 550, 577, 638, 647, 674, 729, 733, 773, 799, 827, 838, 842, 846, 859, 948, 962, 976, 978, 985, 1031, 1034, 1056, 1065, 1082, 1119, 1123, 1129, 1181, 1183, 1196, 1197, 1213, 1228, 1240, 1288, 1306, 1315, 1329, 1336, 1348, 1372, 1390, 1440, 1454, 1480, 1492, 1506, 1517, 1532, 1556, 1624, 1630, 1649, 1666, 3022, 3048, 3060, 3091, 3104, 3161, 3168, 3175, 3178, 3198, 3205, 3213, 3214, 3220
Zero-point energy: 159.2 kcal/mol
Entropy at 298.15 K (vibrations below 60 cm^-1 counted as 60): 539.6 J/(mol K)
Rotational constants (GHz): 0.464, 0.242, 0.171